Distorted molecules: computed positions (Å) and forces (eV/Å, ±0.009); atoms in the order of the SMILES, hydrogens last

N#C/C(=C/N)C1CC1

Energy above the relaxed shape: 0.244 eV

{"atoms": ["N", "C", "C", "C", "N", "C", "C", "C", "H", "H", "H", "H", "H", "H", "H", "H"],
 "positions": [[3.123, -1.117, 0.271], [2.073, -0.89, -0.054], [0.715, -0.524, -0.377], [0.354, -0.467, -1.698], [-0.918, -0.268, -2.11], [-0.271, -0.396, 0.708], [0.071, 0.453, 1.935], [-0.952, 0.978, 0.909], [1.111, -0.6, -2.428], [-1.571, 0.118, -1.457], [-1.0, 0.088, -3.042], [-0.91, -1.204, 0.948], [-0.289, 0.175, 2.896], [1.036, 0.947, 1.936], [-1.991, 0.991, 1.198], [-0.601, 1.717, 0.22]],
 "forces": [[4.573, -1.084, 1.327], [-5.035, 1.39, -1.351], [0.339, -0.657, -1.012], [0.431, 0.078, 2.179], [-0.222, 0.078, -0.764], [-0.034, 1.802, 1.27], [-0.277, 0.562, -1.768], [0.978, -1.231, 0.56], [0.343, -0.122, -0.713], [-0.069, 0.025, 0.257], [-0.229, 0.021, -0.136], [-0.393, -0.955, -0.085], [-0.252, -0.328, 0.39], [-0.094, -0.127, -0.04], [-0.018, 0.068, -0.059], [-0.038, 0.48, -0.056]]}

Bond to hydrogen, length, relaxed length, force on H away from its neighbour:
C4–H9 1.060 1.081 0.751
N5–H10 1.001 1.006 0.222
N5–H11 1.001 1.004 0.153
C6–H12 1.058 1.083 0.948
C7–H13 1.063 1.078 0.524
C7–H14 1.084 1.079 -0.142
C8–H15 1.079 1.079 0.002
C8–H16 1.070 1.080 0.355

O=C[C@H](CO)CB(O)O

Energy above the relaxed shape: 6.198 eV

{"atoms": ["O", "C", "C", "C", "O", "C", "B", "O", "O", "H", "H", "H", "H", "H", "H", "H", "H", "H"],
 "positions": [[0.591, -0.013, 2.027], [1.158, 0.17, 1.254], [0.554, 0.099, -0.266], [0.868, 1.487, -1.057], [0.202, 2.598, -0.302], [-0.838, -0.202, -0.309], [-0.985, -1.766, 0.438], [-0.09, -2.571, 0.126], [-2.161, -1.966, 1.131], [2.267, 0.809, 1.236], [1.29, -0.607, -0.829], [1.841, 1.757, -1.093], [0.623, 1.459, -2.096], [0.327, 3.354, -0.85], [-1.125, -0.269, -1.367], [-1.483, 0.597, 0.067], [-0.424, -3.482, 0.739], [-2.67, -1.163, 1.193]],
 "forces": [[-21.9, -8.061, 31.986], [22.269, 10.135, -32.944], [5.602, 2.504, -1.87], [-2.739, -0.606, 3.03], [0.223, -2.132, -0.703], [-2.14, -3.009, 0.297], [-5.623, 7.857, -0.586], [2.196, -8.495, 2.297], [0.782, -1.173, 0.207], [-1.426, -1.513, 0.14], [-1.556, 0.598, 0.823], [3.522, 0.322, 0.486], [-1.204, -0.281, -0.629], [0.012, 0.934, -0.393], [-0.122, -0.38, 0.13], [0.271, -0.158, 0.471], [1.817, 3.312, -2.741], [0.015, 0.146, -0.001]]}

Bond to hydrogen, length, relaxed length, force on H away from its neighbour:
C2–H10 1.280 1.104 -1.993
C3–H11 1.165 1.097 -1.743
C4–H12 1.010 1.094 3.460
C4–H13 1.068 1.093 0.896
O5–H14 0.942 0.958 0.980
C6–H15 1.098 1.095 -0.070
C6–H16 1.094 1.090 -0.113
O8–H17 1.148 0.958 -4.622
O9–H18 0.953 0.956 0.115

C[Si](C)(C)c1ccc(S)o1

Energy above the relaxed shape: 1.306 eV

{"atoms": ["C", "Si", "C", "C", "C", "C", "C", "C", "S", "O", "H", "H", "H", "H", "H", "H", "H", "H", "H", "H", "H", "H"],
 "positions": [[-1.034, -0.913, -1.95], [-0.973, -0.536, -0.125], [-2.324, 0.669, 0.32], [-1.094, -2.095, 0.889], [0.675, 0.236, 0.286], [1.707, -0.139, 1.101], [2.718, 0.862, 0.994], [2.238, 1.79, 0.124], [2.824, 3.422, -0.005], [0.997, 1.434, -0.311], [-0.883, -0.008, -2.538], [-2.003, -1.335, -2.225], [-0.261, -1.63, -2.23], [-3.307, 0.269, 0.065], [-2.191, 1.608, -0.217], [-2.314, 0.89, 1.388], [-1.042, -1.876, 1.955], [-2.041, -2.602, 0.698], [-0.289, -2.79, 0.646], [1.737, -1.032, 1.701], [3.675, 0.899, 1.482], [3.12, 2.979, -1.663]],
 "forces": [[-0.009, -0.041, 0.008], [-0.009, -0.004, -0.036], [0.008, 0.001, 0.015], [-0.01, -0.011, -0.035], [0.101, -0.098, 0.002], [0.051, -0.106, -0.077], [-0.137, -0.407, 0.008], [-0.128, 0.202, 1.365], [0.491, -1.523, -4.506], [0.043, 0.313, -0.06], [0.004, 0.016, -0.005], [0.011, 0.007, -0.004], [-0.006, 0.011, 0.002], [0.007, 0.001, -0.003], [-0.003, -0.004, 0.0], [-0.003, 0.0, -0.007], [-0.002, 0.001, 0.034], [0.015, 0.01, 0.007], [-0.004, 0.005, -0.001], [-0.009, -0.023, -0.01], [-0.027, 0.042, 0.045], [-0.385, 1.611, 3.26]]}

Bond to hydrogen, length, relaxed length, force on H away from its neighbour:
C1–H11 1.090 1.090 0.017
C1–H12 1.092 1.092 -0.011
C1–H13 1.091 1.091 -0.012
C3–H14 1.091 1.091 -0.006
C3–H15 1.090 1.090 -0.004
C3–H16 1.091 1.091 -0.007
C4–H17 1.090 1.090 0.033
C4–H18 1.091 1.091 -0.019
C4–H19 1.091 1.091 -0.006
C6–H20 1.076 1.076 0.013
C7–H21 1.075 1.075 -0.002
S9–H22 1.742 1.339 -3.579

FC(F)(F)[C@@H]1C=C[C@H](F)C=C1

Energy above the relaxed shape: 0.965 eV

{"atoms": ["F", "C", "F", "F", "C", "C", "C", "C", "F", "C", "C", "H", "H", "H", "H", "H", "H"],
 "positions": [[-0.949, 2.533, -1.466], [-0.155, 1.42, -1.619], [-0.938, 0.532, -2.254], [0.872, 1.767, -2.384], [0.352, 0.965, -0.309], [1.217, -0.233, -0.446], [1.05, -1.338, 0.171], [0.011, -1.573, 1.264], [-0.674, -2.741, 0.912], [-0.995, -0.542, 1.281], [-0.885, 0.663, 0.634], [0.894, 1.765, 0.129], [1.922, -0.053, -1.112], [1.726, -2.186, 0.024], [0.342, -1.707, 2.194], [-1.862, -0.664, 1.905], [-1.612, 1.4, 0.683]],
 "forces": [[0.744, -0.61, -0.139], [-1.385, 1.135, -0.295], [0.79, 0.189, 0.116], [-0.065, -0.016, -0.699], [-2.723, -1.653, 2.425], [-2.453, 2.488, 0.653], [0.006, -3.5, 2.924], [-0.98, 0.078, -4.946], [0.075, -0.687, 0.098], [-0.94, 3.976, -0.809], [2.6, -2.782, -0.484], [0.592, 0.947, 0.222], [3.412, 0.058, -2.951], [-0.229, 0.336, -0.077], [2.001, -0.786, 3.566], [-0.153, -0.318, 0.171], [-1.293, 1.145, 0.223]]}

Bond to hydrogen, length, relaxed length, force on H away from its neighbour:
C5–H12 1.061 1.095 1.108
C6–H13 0.986 1.082 4.442
C7–H14 1.094 1.081 -0.391
C8–H15 0.996 1.092 4.100
C10–H16 1.075 1.081 0.259
C11–H17 1.036 1.081 1.732

C=C(C)/C=C\[C@H](O)[S@@](C)=O

Energy above the relaxed shape: 8.042 eV

{"atoms": ["C", "C", "C", "C", "C", "C", "O", "S", "C", "O", "H", "H", "H", "H", "H", "H", "H", "H", "H", "H", "H", "H"],
 "positions": [[-0.408, 0.856, 2.099], [-1.362, 0.539, 1.283], [-2.89, 0.971, 1.711], [-1.531, -0.609, 0.156], [-0.534, -0.37, -0.967], [0.683, 0.345, -1.001], [0.837, 0.744, -2.581], [2.22, -0.073, -0.42], [2.311, -1.704, -1.322], [3.147, 0.578, -1.263], [-0.37, 1.614, 2.768], [0.707, 0.429, 1.669], [-2.62, 1.627, 2.541], [-3.47, 0.333, 1.886], [-3.169, 1.665, 0.854], [-2.117, -1.295, 0.352], [-0.598, -1.245, -1.432], [0.422, 1.365, -0.481], [1.64, 1.131, -2.468], [1.448, -2.296, -0.707], [3.242, -2.309, -1.117], [1.933, -1.768, -2.154]],
 "forces": [[5.883, -2.863, -3.801], [-6.818, -3.516, -0.988], [11.606, 11.628, -4.258], [12.092, 12.269, -2.415], [-5.034, -2.64, 6.389], [-3.187, 6.047, -3.11], [-3.729, -2.727, 3.105], [0.559, -5.49, 0.517], [0.946, -2.438, 12.523], [3.199, 4.073, -1.705], [-0.244, 1.917, 2.139], [-2.871, 1.189, 1.852], [-0.965, -0.085, 0.234], [-8.383, -9.667, 2.492], [-0.3, -0.988, 1.106], [-5.769, -6.605, 0.956], [0.16, -3.145, -3.354], [0.92, -1.41, -0.834], [4.1, 2.034, -0.308], [1.894, 0.695, -0.963], [-0.902, 1.26, -0.36], [-3.159, 0.464, -9.218]]}

Bond to hydrogen, length, relaxed length, force on H away from its neighbour:
C1–H11 1.012 1.080 2.842
C1–H12 1.269 1.082 -3.550
C3–H13 1.092 1.088 -0.112
C3–H14 0.880 1.091 13.032
C3–H15 1.138 1.091 -1.362
C4–H16 0.923 1.085 8.772
C5–H17 0.993 1.082 4.332
C6–H18 1.174 1.093 -1.799
O7–H19 0.899 0.975 4.501
C9–H20 1.214 1.089 -2.173
C9–H21 1.129 1.086 -1.484
C9–H22 0.916 1.087 9.643

CC(=O)/C=C/C=C\C=C/C#N

Energy above the relaxed shape: 6.448 eV

{"atoms": ["C", "C", "O", "C", "C", "C", "C", "C", "C", "C", "N", "H", "H", "H", "H", "H", "H", "H", "H", "H"],
 "positions": [[-2.706, -2.772, 1.875], [-2.121, -1.385, 1.507], [-2.293, -0.45, 2.191], [-0.857, -1.464, 0.441], [-0.264, -0.291, 0.271], [0.807, -0.3, -1.052], [1.421, 0.775, -1.301], [1.21, 1.943, -0.581], [2.076, 3.15, -0.852], [3.229, 3.086, -2.102], [3.863, 3.186, -2.987], [-2.055, -3.369, 1.966], [-3.29, -2.729, 2.643], [-3.288, -3.072, 0.914], [-0.7, -2.433, -0.148], [-0.475, 0.46, 0.713], [1.046, -1.243, -1.215], [2.253, 0.84, -2.132], [0.532, 2.12, 0.344], [1.926, 4.173, -0.442]],
 "forces": [[-6.455, 8.206, -8.399], [3.186, -4.448, -0.701], [-0.712, 2.786, 0.802], [-3.065, -0.647, 1.071], [5.066, -10.375, -9.675], [-5.267, -0.223, 6.595], [4.275, 2.812, -3.556], [2.632, 7.39, 1.191], [-0.347, -3.468, -2.064], [-8.859, -0.325, 10.581], [5.461, 0.614, -7.213], [9.177, -8.078, 1.242], [-3.573, 0.449, 4.401], [0.63, 0.197, 1.676], [-0.102, 1.714, 0.921], [-2.689, 9.304, 5.552], [0.933, -3.938, -1.791], [-1.699, -0.201, 1.65], [1.108, -0.597, -2.055], [0.3, -1.171, -0.226]]}

Bond to hydrogen, length, relaxed length, force on H away from its neighbour:
C1–H12 0.888 1.090 12.286
C1–H13 0.966 1.085 5.680
C1–H14 1.163 1.091 -1.751
C4–H15 1.145 1.084 -1.939
C5–H16 0.897 1.082 11.163
C6–H17 0.986 1.083 4.287
C7–H18 1.178 1.083 -2.376
C8–H19 1.160 1.082 -2.376
C9–H20 1.112 1.079 -1.201